Relaxed molecules: calculated positions (Å); atoms in no particular order

29
C10H16O3
H -1.694 0.162 3.277
H 0.861 -0.179 -3.098
H -1.376 -2.538 -1.258
O -2.429 -1.004 -0.371
H 0.764 -1.511 -0.902
C 0.168 -0.343 3.281
C -1.374 -1.448 -1.246
H 0.230 0.963 1.591
O -2.629 -0.334 1.741
C 0.401 -0.094 1.792
H 2.340 1.825 -2.956
C -0.090 -0.880 -0.648
H 0.992 2.781 -2.320
C 0.168 0.529 -1.152
C 1.551 1.190 -0.930
H -0.625 1.204 -0.815
H 1.045 -0.008 3.834
H 2.333 0.431 -0.882
C 1.441 1.791 -2.347
C -0.425 -0.961 0.848
H -0.320 -2.008 1.160
H 0.065 -1.421 3.460
O -0.921 0.368 3.818
C -1.924 -0.712 0.843
C 0.390 0.709 -2.674
H 1.452 -0.297 1.571
H -1.601 -1.074 -2.240
H -0.462 0.990 -3.288
H 1.668 1.872 -0.092

Bonds of each atom but hydrogen, with their lengths:
O4: C7 1.441, C24 1.347
C6: C10 1.528, H17 1.090, H22 1.098, O23 1.407
C7: H3 1.090, O4 1.441, C12 1.526, H27 1.086
O9: C24 1.203
C10: C6 1.528, H8 1.089, C20 1.525, H26 1.093
C12: H5 1.092, C7 1.526, C14 1.519, C20 1.535
C14: C12 1.519, C15 1.549, H16 1.095, C25 1.549
C15: C14 1.549, H18 1.091, C19 1.543, H29 1.087
C19: H11 1.086, H13 1.087, C15 1.543, C25 1.543
C20: C10 1.525, C12 1.535, H21 1.098, C24 1.520
O23: H1 0.966, C6 1.407
C24: O4 1.347, O9 1.203, C20 1.520
C25: H2 1.091, C14 1.549, C19 1.543, H28 1.087

Double bond: O9=C24

C12 [C@@H]: H5, C14, C20 clockwise seen from C7

SMILES: O=C1OC[C@@H](C2CCC2)[C@H]1CCO

Atoms in the order of the SMILES: O9, C24, O4, C7, C12, C14, C25, C19, C15, C20, C10, C6, O23

---

23
C7H13N3
H -2.327 1.167 0.359
C 0.191 0.232 -0.263
H 3.983 0.742 -1.364
C -0.871 -0.445 0.559
H -2.421 -1.926 0.276
C -1.660 -1.420 -0.319
H 2.164 -0.179 0.632
H 0.466 -1.978 1.314
C 2.005 1.077 -1.215
H -1.001 -2.172 -0.751
N -0.100 0.974 -1.355
H 0.352 -0.551 2.349
H -1.000 1.157 -1.752
N 0.997 1.495 -1.963
H -1.278 1.310 1.771
H 3.384 1.872 -2.415
H -2.165 -0.904 -1.136
H -0.977 -1.712 2.298
C -0.212 -1.218 1.699
N 3.311 1.482 -1.488
H -2.585 0.116 1.752
C -1.821 0.603 1.144
C 1.564 0.278 -0.134

Bonds of each atom but hydrogen, with their lengths:
C2: C4 1.504, N11 1.352, C23 1.380
C4: C2 1.504, C6 1.531, C19 1.527, C22 1.531
C6: C4 1.531, H5 1.090, H10 1.089, H17 1.090
C9: N14 1.323, N20 1.394, C23 1.415
N11: C2 1.352, H13 1.001, N14 1.358
N14: C9 1.323, N11 1.358
C19: C4 1.527, H8 1.089, H12 1.089, H18 1.090
N20: H3 1.007, C9 1.394, H16 1.008
C22: H1 1.091, C4 1.531, H15 1.090, H21 1.091
C23: C2 1.380, H7 1.075, C9 1.415

Aromatic bonds: C2:N11, C2:C23, C9:N14, C9:C23, N11:N14

SMILES: CC(C)(C)c1cc(N)n[nH]1

Atoms in the order of the SMILES: C19, C4, C22, C6, C2, C23, C9, N20, N14, N11

---

17
C7H8BF
H 2.358 1.691 0.947
C 0.350 2.439 0.812
C 0.994 0.193 0.243
H 0.814 -2.899 0.152
H 1.066 -2.391 -1.506
H -1.896 -1.736 -0.849
C -1.303 0.875 0.042
B -0.751 -1.527 -0.596
H -1.732 2.910 0.583
F -0.276 -3.871 -1.236
H 1.767 -0.559 0.155
C -0.333 -0.129 -0.093
H 0.614 3.428 1.161
H -2.330 0.646 -0.210
C -0.970 2.148 0.488
C 1.334 1.461 0.692
C 0.293 -2.679 -0.786

Bonds of each atom but hydrogen, with their lengths:
C2: H13 1.081, C15 1.390, C16 1.393
C3: H11 1.082, C12 1.406, C16 1.387
C7: C12 1.403, H14 1.082, C15 1.389
B8: H6 1.191, C12 1.543, C17 1.566
F10: C17 1.395
C12: C3 1.406, C7 1.403, B8 1.543
C15: C2 1.390, C7 1.389, H9 1.082
C16: H1 1.080, C2 1.393, C3 1.387
C17: H4 1.095, H5 1.095, B8 1.566, F10 1.395

Aromatic bonds: C2:C15, C2:C16, C3:C12, C3:C16, C7:C12, C7:C15

SMILES: FCBc1ccccc1

Atoms in the order of the SMILES: F10, C17, B8, C12, C7, C15, C2, C16, C3

---

11
C3H4BrNO2
H 0.602 0.830 1.076
O -1.938 -0.781 0.121
C -0.050 0.690 0.214
H -1.819 0.626 1.551
O 0.968 -1.637 0.895
H -0.232 1.678 -0.213
H -0.046 -0.430 -1.656
N 1.091 -1.523 -0.295
C 0.599 -0.195 -0.816
C -1.373 0.130 0.674
Br 2.196 0.613 -1.551

Bonds of each atom but hydrogen, with their lengths:
O2: C10 1.206
C3: H1 1.090, H6 1.092, C9 1.505, C10 1.508
O5: N8 1.202
N8: O5 1.202, C9 1.509
C9: C3 1.505, H7 1.085, N8 1.509, Br11 1.935
C10: O2 1.206, C3 1.508, H4 1.102
Br11: C9 1.935

Double bonds: O2=C10, O5=N8

C9 [C@@H]: H7, Br11, N8 clockwise seen from C3

SMILES: O=CC[C@@H](Br)N=O

Atoms in the order of the SMILES: O2, C10, C3, C9, Br11, N8, O5